Calculated positions (bohr), relaxed molecules. Atoms in the order of the SMILES, hydrogens last

23
C6H11F3O3
C -0.297 5.709 -1.521
O 1.063 3.418 -1.356
C 1.146 2.488 1.158
C 2.425 -0.073 1.157
C 0.755 -2.256 0.323
C -0.580 -1.837 -2.202
O 1.160 -1.117 -4.083
O -1.078 -2.545 2.346
C -2.407 -4.686 2.454
F -4.226 -4.816 0.695
F -0.979 -6.750 2.162
F -3.515 -4.808 4.694
H -2.263 5.437 -0.951
H 0.555 7.153 -0.318
H -0.231 6.326 -3.476
H -0.772 2.355 1.924
H 2.209 3.817 2.335
H 3.089 -0.494 3.060
H 4.075 0.008 -0.071
H 1.896 -3.966 0.236
H -2.067 -0.425 -1.948
H -1.465 -3.581 -2.829
H 1.507 0.648 -3.785

SMILES: COCC[C@H](CO)OC(F)(F)F


22
C8H13N
C -2.578 1.870 -0.835
C -1.097 -0.602 -0.712
C -0.900 -1.716 -3.368
C -2.481 -2.454 1.018
C 1.573 -0.267 0.290
C 3.183 1.984 -0.256
C 2.188 1.562 2.399
C 3.924 0.774 4.333
N 5.335 0.114 5.870
H -2.823 2.718 1.027
H -1.680 3.248 -2.074
H -4.459 1.497 -1.589
H 0.094 -0.424 -4.631
H -2.775 -2.066 -4.148
H 0.128 -3.503 -3.342
H -4.382 -2.823 0.313
H -2.638 -1.697 2.930
H -1.477 -4.250 1.124
H 2.601 -2.032 0.420
H 2.367 3.556 -1.265
H 5.177 1.695 -0.553
H 0.713 2.814 3.042

SMILES: CC(C)(C)[C@H]1C[C@@H]1C#N


13
C7H5N
C -3.300 -0.115 5.618
C -2.010 -0.874 3.903
C -0.418 -1.732 1.813
C 1.074 0.426 0.689
C 0.973 1.044 -1.691
C 0.832 1.666 -4.091
C 2.472 0.574 -5.943
N 3.769 -0.285 -7.485
H -4.446 0.542 7.126
H -1.578 -2.609 0.358
H 0.892 -3.167 2.503
H 2.281 1.499 1.949
H -0.539 3.034 -4.744

SMILES: C#CCC=C=CC#N